Reaction enthalpies from bond strengths (calculated, isolated molecules, 298.15 K, bond dissociation enthalpies in kJ/mol, ±1.9 kJ/mol)

COCCC(C)Cl + C → CC + COCCCCl: ΔH 25 kJ/mol
  broken: C-C in COCCC(C)Cl 375, C-H in C 438
  formed: C-C in CC 377, C-H in COCCCCl 411